Effects of one substituent, computed (isolated molecules, 298.15 K, from a machine-learned potential, ±0.02 eV):

Addition of water to the C≡N bond with O

| substituent | molecule | product | reaction enthalpy (eV) |
| --- | --- | --- | --- |
| cyclopropyl | N#CC(N)(CCO)CC1CC1 | NC(=O)C(N)(CCO)CC1CC1 | -0.722 |
| isopropenyl | C=C(C)CC(N)(C#N)CCO | C=C(C)CC(N)(CCO)C(N)=O | -0.895 |
| 2-oxopropyl | CC(=O)CCC(N)(C#N)CCO | CC(=O)CCC(N)(CCO)C(N)=O | -0.883 |
| 4-pyridyl | N#CC(N)(CCO)Cc1ccncc1 | NC(=O)C(N)(CCO)Cc1ccncc1 | -0.918 |
| H | CC(N)(C#N)CCO | CC(N)(CCO)C(N)=O | -0.897 |
| tert-butyl | CC(C)(C)CC(N)(C#N)CCO | CC(C)(C)CC(N)(CCO)C(N)=O | -0.787 |

Bond dissociation enthalpy

| substituent | molecule | product | bond dissociation enthalpy (eV) |
| --- | --- | --- | --- |
| trifluoromethyl | CCCC(C)CC(F)(F)F | CCC[C](C)CC(F)(F)F + [H] | 4.166 |
| benzyl | CCCC(C)CCc1ccccc1 | CCC[C](C)CCc1ccccc1 + [H] | 4.174 |
| formyl | CCCC(C)CC=O | CCC[C](C)CC=O + [H] | 4.193 |
| isopropyl | CCCC(C)CC(C)C | CCC[C](C)CC(C)C + [H] | 4.174 |
| methyl | CCCC(C)CC | CCC[C](C)CC + [H] | 4.193 |
| ethyl | CCCC(C)CCC | CCC[C](C)CCC + [H] | 4.186 |
| phenyl | CCCC(C)Cc1ccccc1 | CCC[C](C)Cc1ccccc1 + [H] | 4.191 |
| methylsulfonyl | CCCC(C)CS(C)(=O)=O | CCC[C](C)CS(C)(=O)=O + [H] | 4.089 |

| substituent | molecule | product | bond dissociation enthalpy (eV) |
| --- | --- | --- | --- |
| hydroxy | CC(=O)CCC(O)O | CC(=O)CC[CH]O + [OH] | 4.287 |
| amino | CC(=O)CCC(N)O | CC(=O)CC[CH]N + [OH] | 4.073 |
| methyl | CC(=O)CCC(C)O | C[CH]CCC(C)=O + [OH] | 4.195 |
| cyclopropyl | CC(=O)CCC(O)C1CC1 | CC(=O)CC[CH]C1CC1 + [OH] | 4.117 |
| trimethylsilyl | CC(=O)CCC(O)[Si](C)(C)C | CC(=O)CC[CH][Si](C)(C)C + [OH] | 3.859 |
| H | CC(=O)CCCO | [CH2]CCC(C)=O + [OH] | 4.151 |